Enthalpies of homolysis of C[Si](C)(C)C1CCc2nn(C=O)nc2C1, computed (gas phase, 298.15 K, ±3 kJ/mol):

| bond | radicals formed | enthalpy of homolysis (kJ/mol) |
| --- | --- | --- |
| C-Si | [CH3] + C[Si](C)C1CCc2nn(C=O)nc2C1 | 389.1 |
| C-Si | C[Si](C)C + O=Cn1nc2c(n1)CC[CH]C2 | 367.3 |
| C-N | C[Si](C)(C)C1CCC2=N[N]N=C2C1 + [CH]=O | 385.6 |
| C-H | [CH2][Si](C)(C)C1CCc2nn(C=O)nc2C1 + [H] | 423.2 |
| C-H | C[Si](C)(C)[C]1CCc2nn(C=O)nc2C1 + [H] | 397.3 |
| C-H | C[Si](C)(C)C1[CH]Cc2nn(C=O)nc2C1 + [H] | 405.5 |
| C-H | C[Si](C)(C)C1C[CH]c2nn(C=O)nc2C1 + [H] | 371.7 |
| C-H | C[Si](C)(C)C1CCc2nn([C]=O)nc2C1 + [H] | 407.9 |
| C-H | C[Si](C)(C)C1[CH]c2nn(C=O)nc2CC1 + [H] | 362.4 |